Tautomeric equilibria, computed (isolated molecules, 298.15 K, ±0.014 eV)

tautomer A: tautomer B | ΔH (A to B) (eV) | ΔG (A to B) (eV) | B at equilibrium (%)
- NC(=O)N=C(N)S: NC(=O)NC(N)=S | -0.380 | -0.320 | >99
- N=C(O)N=C(N)S: NC(=O)NC(N)=S | -0.973 | -0.972 | >99
- N=C(S)N=C(N)O: NC(=O)NC(N)=S | -0.731 | -0.732 | >99
- N=C(O)NC(=N)S: NC(=O)NC(N)=S | -1.119 | -1.098 | >99
- N=C1CC(CN)=NO1: NCc1cc(N)on1 | -0.346 | -0.350 | >99
- N=c1cc(CN)[nH]o1: NCc1cc(N)on1 | -0.724 | -0.730 | >99
- COC(O)=CNCO: COC(=O)CNCO | -1.042 | -1.085 | >99